Reaction energies (computed, gas phase, 298.15 K, ±0.03 eV)

reaction: type, ΔH (eV), Gibbs energy of reaction (eV)
COCc1ncccn1 + ClCl ⇌ COC(Cl)c1ncccn1 + Cl: chlorination of a saturated carbon, -1.401, -1.370